# Vibrations of C=C[C@@H]1C(=O)OC[C@@H]1S(C)(=O)=O, C7H10O4S, calculated (isolated molecules, harmonic)

Harmonic vibrations (cm^-1): 59, 79, 86, 162, 181, 214, 226, 239, 261, 313, 340, 410, 422, 445, 510, 530, 620, 648, 660, 729, 751, 800, 874, 946, 971, 974, 980, 999, 1022, 1043, 1082, 1107, 1120, 1168, 1179, 1223, 1246, 1253, 1326, 1332, 1357, 1363, 1376, 1400, 1452, 1458, 1470, 1532, 1689, 1850, 2996, 3059, 3068, 3099, 3155, 3163, 3165, 3176, 3182, 3263
Zero-point energy: 447 kJ/mol
Entropy at 298.15 K (vibrations below 60 cm^-1 counted as 60): 445.0 J/(mol K)
Rotational constants (GHz): 1.263, 0.798, 0.614